## Isomers, calculated (isolated molecules, 298.15 K)

### C11H11FS (±1 kJ/mol)

{"isomer": "C=CCS/C=C/c1ccc(F)cc1", "enthalpy_above_the_lowest_of_these_kj_per_mol": 0}
{"isomer": "C=CCS/C=C\\c1ccc(F)cc1", "enthalpy_above_the_lowest_of_these_kj_per_mol": 1}

### C7H12N2O2S (±2 kJ/mol)

{"isomer": "CSN1C[C@@H](NC(C)=O)CC1=O", "enthalpy_above_the_lowest_of_these_kj_per_mol": 0}
{"isomer": "O/N=C\\O/N=C/[C@@H]1CCCSC1", "enthalpy_above_the_lowest_of_these_kj_per_mol": 375}

### C8H10O4 (±0.9 kJ/mol)

{"isomer": "C=C(C)/C(O)=C\\C(=O)CC(=O)O", "enthalpy_above_the_lowest_of_these_kj_per_mol": 50}
{"isomer": "C=C(C)/C(O)=C/C(=O)CC(=O)O", "enthalpy_above_the_lowest_of_these_kj_per_mol": 0}

### C10H13NO3 (±3 kJ/mol)

{"isomer": "CC(=O)O[C@@H](CCO)c1ccncc1", "enthalpy_above_the_lowest_of_these_kj_per_mol": 49}
{"isomer": "N#CCCC(=O)OC(=O)CC1CCC1", "enthalpy_above_the_lowest_of_these_kj_per_mol": 117}
{"isomer": "C=C(C)[C@@H]1C(=O)NC(=O)[C@H]1CC(C)=O", "enthalpy_above_the_lowest_of_these_kj_per_mol": 0}

### C10H13NOS (±2 kJ/mol)

{"isomer": "C=CC/N=C(\\Cc1cccs1)OC", "enthalpy_above_the_lowest_of_these_kj_per_mol": 197}
{"isomer": "COc1ccc([C@@H]2N[C@H]2SC)cc1", "enthalpy_above_the_lowest_of_these_kj_per_mol": 204}
{"isomer": "CCCC(=O)Nc1cccc(S)c1", "enthalpy_above_the_lowest_of_these_kj_per_mol": 0}

### C6H9NO (±0.8 kJ/mol)

{"isomer": "C=C(C)/N=C\\C=C/O", "enthalpy_above_the_lowest_of_these_kj_per_mol": 45}
{"isomer": "C=C(C)/N=C/C=C/O", "enthalpy_above_the_lowest_of_these_kj_per_mol": 31}
{"isomer": "C=C(C)/N=C/C=C\\O", "enthalpy_above_the_lowest_of_these_kj_per_mol": 0}
{"isomer": "C=C(C)/N=C\\C=C\\O", "enthalpy_above_the_lowest_of_these_kj_per_mol": 40}

### C9H10BClF2N4O3 (±1.3 kJ/mol)

{"isomer": "CO[C@@]1(Cc2nnc(Cl)[nH]2)C[C@]1(B(O)O)C(F)(F)C#N", "enthalpy_above_the_lowest_of_these_kj_per_mol": 11}
{"isomer": "CO[C@@]1(Cc2nnc(Cl)[nH]2)C[C@@]1(B(O)O)C(F)(F)C#N", "enthalpy_above_the_lowest_of_these_kj_per_mol": 0}

### C6H7F3O (±0.8 kJ/mol)

{"isomer": "OC/C=C/C=C/C(F)(F)F", "enthalpy_above_the_lowest_of_these_kj_per_mol": 0}
{"isomer": "OC/C=C\\C=C/C(F)(F)F", "enthalpy_above_the_lowest_of_these_kj_per_mol": 20}
{"isomer": "OC/C=C/C=C\\C(F)(F)F", "enthalpy_above_the_lowest_of_these_kj_per_mol": 12}
{"isomer": "OC/C=C\\C=C\\C(F)(F)F", "enthalpy_above_the_lowest_of_these_kj_per_mol": 8}